## Calculated isomers (gas phase, 298.15 K)

### C9H14F3NO2 (±1 kJ/mol)

isomer: relative enthalpy (kJ/mol)
- CC(=O)N[C@H]1CCOC[C@@H](C(F)(F)F)C1: 2.9
- CC(=O)N[C@H]1CCOC[C@H](C(F)(F)F)C1: 0.0

### C11H14N2O2 (±1 kJ/mol)

- CC(=O)[C@H]1CCN[C@@H]2c3ocnc3C[C@@H]12: 15.9
- CC(=O)[C@H]1CCN[C@H]2c3ocnc3C[C@@H]21: 9.5
- CC(=O)[C@H]1CCN[C@H]2c3ocnc3C[C@H]21: 1.4
- CC(=O)[C@H]1CCN[C@@H]2c3ocnc3C[C@H]12: 0.0

### C11H14N2O4S (±3 kJ/mol)

- CN[C@H]1CO[C@]23OC[C@@]2(Oc2cnco2)SC[C@H]13: 280.2
- CC(=O)NCNS(=O)(=O)c1cccc(C(C)=O)c1: 14.2
- Nc1cc(C(=O)O)c(C(=O)NC2CCOCC2)s1: 0.0